Reaction energies, computed (isolated molecules, 298.15 K, machine-learned potential, ±0.8 kcal/mol):

reaction	reaction enthalpy (kcal/mol)	ΔG (kcal/mol)
Nc1nc(=O)[nH]cc1C=O + nitric acid (O[N+](=O)[O-]) ⇌ Nc1nc(=O)[nH]c([N+](=O)[O-])c1C=O + water (O)	-17.8	-16.5
Nc1nc(=O)[nH]cc1CCl + nitric acid (O[N+](=O)[O-]) ⇌ Nc1nc(=O)[nH]c([N+](=O)[O-])c1CCl + water (O)	-21.7	-20.1